Bond dissociation enthalpy by substituent, calculated (gas phase, 298.15 K, ±0.5 kcal/mol):

substituent: molecule, product, bond dissociation enthalpy (kcal/mol)
tert-butyl: CC(C)(C)CNC(=O)OCS, CC(C)(C)CNC([O])=O + [CH2]S, 83.4
mercapto: O=C(NCS)OCS, [O]C(=O)NCS + [CH2]S, 84.7
isopropyl: CC(C)CNC(=O)OCS, CC(C)CNC([O])=O + [CH2]S, 83.5
acetoxy: CC(=O)OCNC(=O)OCS, CC(=O)OCNC([O])=O + [CH2]S, 84.3
amino: NCNC(=O)OCS, NCNC([O])=O + [CH2]S, 84.0
bromo: O=C(NCBr)OCS, [O]C(=O)NCBr + [CH2]S, 85.2
trifluoromethyl: O=C(NCC(F)(F)F)OCS, [O]C(=O)NCC(F)(F)F + [CH2]S, 84.9
methyl: CCNC(=O)OCS, CCNC([O])=O + [CH2]S, 83.6